# Calculated effects of one substituent (isolated molecules, 298.15 K, ±2 kJ/mol)

## Deprotonation enthalpy

{"substituent": "methylsulfonyl", "molecule": "CS(=O)(=O)c1cc[nH]c(=O)c1", "product": "CS(=O)(=O)c1cc[n-]c(=O)c1", "deprotonation_enthalpy_kj_per_mol": 1395.7}
{"substituent": "silyl", "molecule": "O=c1cc([SiH3])cc[nH]1", "product": "O=c1cc([SiH3])cc[n-]1", "deprotonation_enthalpy_kj_per_mol": 1436.3}
{"substituent": "dimethylphosphino", "molecule": "CP(C)c1cc[nH]c(=O)c1", "product": "CP(C)c1cc[n-]c(=O)c1", "deprotonation_enthalpy_kj_per_mol": 1443.5}
{"substituent": "methoxy", "molecule": "COc1cc[nH]c(=O)c1", "product": "COc1cc[n-]c(=O)c1", "deprotonation_enthalpy_kj_per_mol": 1459.6}
{"substituent": "amino", "molecule": "Nc1cc[nH]c(=O)c1", "product": "Nc1cc[n-]c(=O)c1", "deprotonation_enthalpy_kj_per_mol": 1467.6}

## Proton affinity

{"substituent": "H", "molecule": "2-trifluoromethylpyridine, FC(F)(F)c1ccccn1", "product": "FC(F)(F)c1cccc[nH+]1", "proton_affinity_kj_per_mol": 886.3}
{"substituent": "methylthio", "molecule": "CSc1cccnc1C(F)(F)F", "product": "CSc1ccc[nH+]c1C(F)(F)F", "proton_affinity_kj_per_mol": 913.6}
{"substituent": "isopropyl", "molecule": "CC(C)c1cccnc1C(F)(F)F", "product": "CC(C)c1ccc[nH+]c1C(F)(F)F", "proton_affinity_kj_per_mol": 915.4}
{"substituent": "amino", "molecule": "Nc1cccnc1C(F)(F)F", "product": "Nc1ccc[nH+]c1C(F)(F)F", "proton_affinity_kj_per_mol": 919.1}
{"substituent": "tert-butyl", "molecule": "CC(C)(C)c1cccnc1C(F)(F)F", "product": "CC(C)(C)c1ccc[nH+]c1C(F)(F)F", "proton_affinity_kj_per_mol": 921.4}